Calculated conformers (isolated molecules, atoms numbered as in the SMILES, hydrogens last, machine-learned potential, ±0.004 eV)

**OB(O)[C@H]1CO[C@@H]2SCOC[C@H]21**

conformer,shape,energy above the lowest (eV)
1,H13-O1-B2-O3 0°; O1-B2-O3-H14 179°; O1-B2-C4-C5 -35°; O6 on C7 equatorial; C4 on C12 equatorial,0.000
2,H13-O1-B2-O3 0°; O1-B2-O3-H14 0°; O1-B2-C4-C5 155°; O6 on C7 equatorial; C4 on C12 equatorial,0.097
3,H13-O1-B2-O3 -1°; O1-B2-O3-H14 2°; O1-B2-C4-C5 -89°; O6 on C7 equatorial; C4 on C12 equatorial,0.126

**OB(O)[C@H]1CS[C@H]2[C@H]([C@H](S)CCc3nnn[nH]3)CCO[C@H]2C1**

conformer,shape,energy above the lowest (eV)
1,H23-O1-B2-O3 -1°; O1-B2-O3-H24 177°; O1-B2-C4-C5 144°; C7-C8-C9-S10 -66°; C8-C9-S10-H31 149°,0.000
2,H23-O1-B2-O3 0°; O1-B2-O3-H24 -178°; O1-B2-C4-C5 32°; C7-C8-C9-S10 -57°; C8-C9-S10-H31 76°,0.050
3,H23-O1-B2-O3 0°; O1-B2-O3-H24 0°; O1-B2-C4-C5 -1°; C7-C8-C9-S10 -66°; C8-C9-S10-H31 -81°,0.084
4,H23-O1-B2-O3 0°; O1-B2-O3-H24 1°; O1-B2-C4-C5 4°; C7-C8-C9-S10 -161°; C8-C9-S10-H31 173°,0.250

**OB(O)[C@H]1CS[C@H]2[C@H]([C@@H](S)CCc3nnn[nH]3)CCO[C@@H]2C1**

conformer,shape,energy above the lowest (eV)
1,H23-O1-B2-O3 -2°; O1-B2-O3-H24 176°; O1-B2-C4-C5 150°; C7-C8-C9-S10 169°; C8-C9-S10-H31 74°; B2 on C4 axial; C8 on C7 equatorial; O20 on C21 equatorial; S6 on C7 equatorial; C9 on C8 equatorial; C22 on C21 equatorial,0.000
2,H23-O1-B2-O3 -2°; O1-B2-O3-H24 175°; O1-B2-C4-C5 152°; C7-C8-C9-S10 162°; C8-C9-S10-H31 80°; B2 on C4 axial; C8 on C7 equatorial; O20 on C21 equatorial; S6 on C7 equatorial; C9 on C8 equatorial; C22 on C21 equatorial,0.095
3,H23-O1-B2-O3 176°; O1-B2-O3-H24 -2°; O1-B2-C4-C5 -31°; C7-C8-C9-S10 179°; C8-C9-S10-H31 65°; B2 on C4 axial; C8 on C7 equatorial; O20 on C21 equatorial; S6 on C7 equatorial; C9 on C8 equatorial; C22 on C21 equatorial,0.109
4,H23-O1-B2-O3 -9°; O1-B2-O3-H24 14°; O1-B2-C4-C5 -136°; C7-C8-C9-S10 -48°; C8-C9-S10-H31 73°; B2 on C4 axial; C8 on C7 equatorial; O20 on C21 equatorial; S6 on C7 equatorial; C9 on C8 equatorial; C22 on C21 equatorial,0.131
5,H23-O1-B2-O3 176°; O1-B2-O3-H24 179°; O1-B2-C4-C5 -31°; C7-C8-C9-S10 177°; C8-C9-S10-H31 -142°; B2 on C4 axial; C8 on C7 equatorial; O20 on C21 equatorial; S6 on C7 equatorial; C9 on C8 equatorial; C22 on C21 equatorial,0.164

**OB(O)[C@H]1CS[C@H]2[C@@H]([C@H](S)CCc3nnn[nH]3)CCO[C@@H]2C1**

conformer,shape,energy above the lowest (eV)
1,H23-O1-B2-O3 -2°; O1-B2-O3-H24 176°; O1-B2-C4-C5 150°; C7-C8-C9-S10 73°; C8-C9-S10-H31 139°,0.000
2,H23-O1-B2-O3 -179°; O1-B2-O3-H24 -1°; O1-B2-C4-C5 -151°; C7-C8-C9-S10 -54°; C8-C9-S10-H31 -84°,0.236
3,H23-O1-B2-O3 2°; O1-B2-O3-H24 0°; O1-B2-C4-C5 39°; C7-C8-C9-S10 -60°; C8-C9-S10-H31 -71°,0.321
4,H23-O1-B2-O3 -2°; O1-B2-O3-H24 2°; O1-B2-C4-C5 26°; C7-C8-C9-S10 78°; C8-C9-S10-H31 63°,0.474

**OB(O)[C@H]1CSC[C@H](B(O)O)C1**

conformer,shape,energy above the lowest (eV)
1,H13-O1-B2-O3 0°; O1-B2-O3-H14 -180°; O1-B2-C4-C5 -2°; C7-C8-B9-O10 155°; C8-B9-O10-H21 178°; B2 on C4 equatorial; B9 on C8 axial,0.000
2,H13-O1-B2-O3 -1°; O1-B2-O3-H14 1°; O1-B2-C4-C5 15°; C7-C8-B9-O10 150°; C8-B9-O10-H21 177°; B2 on C4 equatorial; B9 on C8 axial,0.118
3,H13-O1-B2-O3 2°; O1-B2-O3-H14 180°; O1-B2-C4-C5 37°; C7-C8-B9-O10 -113°; C8-B9-O10-H21 0°; B2 on C4 axial; B9 on C8 equatorial,0.255
4,H13-O1-B2-O3 -1°; O1-B2-O3-H14 4°; O1-B2-C4-C5 -140°; C7-C8-B9-O10 31°; C8-B9-O10-H21 178°; B2 on C4 axial; B9 on C8 equatorial,0.344

**OB(O)[C@H]1CSC[C@@H](B(O)O)C1**

conformer,shape,energy above the lowest (eV)
1,H13-O1-B2-O3 179°; O1-B2-O3-H14 0°; O1-B2-C4-C5 -1°; C7-C8-B9-O10 -166°; C8-B9-O10-H21 -178°; B2 on C4 equatorial; B9 on C8 equatorial,0.000
2,H13-O1-B2-O3 1°; O1-B2-O3-H14 -1°; O1-B2-C4-C5 -164°; C7-C8-B9-O10 3°; C8-B9-O10-H21 0°; B2 on C4 equatorial; B9 on C8 equatorial,0.078
3,H13-O1-B2-O3 1°; O1-B2-O3-H14 0°; O1-B2-C4-C5 -169°; C7-C8-B9-O10 173°; C8-B9-O10-H21 179°; B2 on C4 equatorial; B9 on C8 equatorial,0.105
4,H13-O1-B2-O3 1°; O1-B2-O3-H14 0°; O1-B2-C4-C5 -72°; C7-C8-B9-O10 176°; C8-B9-O10-H21 179°; B2 on C4 equatorial; B9 on C8 equatorial,0.122